**Enthalpies of homolysis of O=CC1=CC2C=CCC1C2 (calculated, isolated molecules, 298.15 K, ±2 kJ/mol)**

bond	radicals formed	enthalpy of homolysis (kJ/mol)
C-H	O=CC1=CC2C=C[CH]C1C2 + [H]	352.6
C-H	O=[C]C1=CC2C=CCC1C2 + [H]	378.9
C-C	[CH]=O + [C]1=CC2C=CCC1C2	429.3
C-H	O=CC1=CC2[CH]C1CC=C2 + [H]	430.3
C-H	O=CC1=C[C]2C=CCC1C2 + [H]	435.4
C-H	O=CC1=CC2C=CC[C]1C2 + [H]	436.8
C-H	O=CC1=CC2C=[C]CC1C2 + [H]	456.8
C-H	O=CC1=CC2[C]=CCC1C2 + [H]	461.7
C-H	O=CC1=[C]C2C=CCC1C2 + [H]	477.1